**Computed geometry (isolated molecules, Å, at the energy minimum)**

CC(=O)N1CCO[C@H](CN)C1, C7H14N2O2:

25
CC(=O)N1CCO[C@H](CN)C1
C 1.816 0.200 1.084
H -1.445 2.363 0.789
H -1.044 -3.667 -1.846
N -0.044 3.537 -0.345
N 0.147 -1.284 0.155
H -1.557 2.252 -0.973
C -1.085 -2.650 -1.475
H -0.619 4.369 -0.321
C 0.032 1.129 -0.111
H 1.795 -1.959 1.201
H -0.935 -1.958 -2.303
H 0.622 3.613 0.412
H -2.071 -2.461 -1.052
C 1.101 -1.125 1.240
O 0.888 1.271 1.013
C -0.761 -0.164 -0.009
H -1.437 -0.099 0.853
H 0.644 1.105 -1.021
H 2.430 0.186 0.177
H 2.453 0.397 1.943
H 0.575 -1.146 2.200
C -0.860 2.348 -0.139
H -1.357 -0.294 -0.907
O 0.715 -3.453 -0.136
C -0.003 -2.510 -0.430

Rotational constants (GHz): 2.201, 0.657, 0.533

CC(=O)N1CCO[C@H](CO)C1, C7H13NO3:

24
CC(=O)N1CCO[C@H](CO)C1
H -2.016 0.210 2.448
H -2.218 -0.811 0.232
H 1.107 0.148 -1.207
O -0.877 1.331 1.214
O -0.065 -3.311 0.033
H 1.782 -3.283 -1.597
C 0.289 1.291 0.405
H -1.459 2.940 -0.346
H 2.352 -1.700 -1.040
C -1.121 0.081 1.843
C 0.166 0.220 -0.669
C 0.435 2.682 -0.175
C -1.316 -1.015 0.819
O -0.701 3.060 -0.925
H -1.415 -1.988 1.291
H -0.279 -0.168 2.497
N -0.160 -1.055 -0.058
C 1.495 -2.252 -1.424
C 0.358 -2.264 -0.429
H -0.616 0.517 -1.374
H 0.616 3.383 0.644
H 1.159 1.064 1.037
H 1.288 2.717 -0.852
H 1.194 -1.797 -2.367

Rotational constants (GHz): 2.017, 0.709, 0.572

CC(=O)N1CCO[C@H](Cc2ccccc2)C1, C13H17NO2:

33
CC(=O)N1CCO[C@H](Cc2ccccc2)C1
C -1.400 0.019 3.004
C -0.037 -0.601 3.232
H -1.311 1.111 2.991
H -1.034 1.030 0.670
H 0.444 -0.189 4.115
H 3.941 0.561 1.370
C -0.543 1.707 -3.362
C -1.156 -0.063 0.680
C 0.348 -0.504 -3.670
C -1.877 -0.510 -0.581
C -1.158 -0.062 -1.825
H -1.870 1.958 -1.696
C 0.258 0.822 -4.076
C 2.956 0.252 1.041
H -0.625 2.738 -3.676
H 0.855 -0.365 -0.005
O -1.970 -0.425 1.782
C -0.356 -0.941 -2.552
H -1.970 -1.597 -0.563
H -2.884 -0.096 -0.551
H -0.145 -1.683 3.357
N 0.809 -0.323 2.086
C 2.107 0.060 2.277
H 0.802 1.162 -4.946
C 0.224 -0.693 0.814
H 0.963 -1.200 -4.224
H 3.039 -0.672 0.469
O 2.562 0.253 3.393
H -0.285 -1.976 -2.242
H 0.113 -1.783 0.753
H -2.092 -0.272 3.792
C -1.244 1.266 -2.245
H 2.538 1.016 0.386

Rotational constants (GHz): 0.869, 0.319, 0.259